## Calculated geometry and vibrations (isolated molecules, Å, at the energy minimum)

### C=C/C=C(\C(=O)c1ccc(Cl)cc1)S(C)(=O)=O, C12H11ClO3S

28
C=C/C=C(\C(=O)c1ccc(Cl)cc1)S(C)(=O)=O
H 0.984 3.310 -1.450
C 1.727 -0.593 -0.731
H 2.806 -0.611 -0.618
C -1.304 0.098 0.305
Cl -4.219 -1.972 3.024
H -1.408 -1.690 3.192
C -2.670 0.118 0.013
H 2.841 -2.967 -1.258
O -0.772 1.588 -1.453
O 3.402 1.486 0.300
O 1.319 2.479 1.228
C 1.767 -2.939 -1.388
C -3.098 -1.173 1.982
C 1.074 -1.817 -1.159
C 1.099 0.563 -0.467
H 1.277 -3.846 -1.707
H -3.007 0.641 -0.871
C -0.848 -0.556 1.449
H 2.529 3.977 -0.825
H 2.549 2.669 -2.047
C 2.018 3.093 -1.200
C -3.572 -0.523 0.845
C -0.375 0.810 -0.607
H -4.630 -0.524 0.628
S 2.051 1.930 0.123
H 0.000 -1.807 -1.294
C -1.746 -1.190 2.297
H 0.205 -0.555 1.691

Vibrational wavenumbers, cm⁻¹: 20, 38, 49, 60, 87, 110, 134, 146, 175, 199, 223, 254, 267, 290, 317, 324, 343, 352, 394, 414, 474, 486, 534, 548, 560, 636, 656, 697, 710, 732, 772, 789, 843, 851, 898, 950, 964, 966, 980, 986, 990, 997, 1020, 1033, 1066, 1119, 1124, 1174, 1194, 1215, 1262, 1315, 1328, 1330, 1355, 1362, 1373, 1431, 1453, 1459, 1466, 1526, 1615, 1632, 1638, 1685, 1713, 3062, 3152, 3161, 3169, 3178, 3184, 3202, 3204, 3218, 3219, 3251
Zero-point energy: 128.8 kcal/mol
Entropy at 298.15 K (vibrations below 60 cm^-1 counted as 60): 552.9 J/(mol K)
Rotational constants (GHz): 0.671, 0.205, 0.187

### C#CCC(=C)/C=C/c1ccco1, C11H10O

22
C#CCC(=C)/C=C/c1ccco1
H -3.053 0.524 5.177
C 0.224 -0.608 0.292
H -0.479 1.221 -0.515
H 0.328 2.080 -3.049
H -2.112 0.680 1.080
O 1.626 -0.788 -2.175
C 2.161 -0.602 -3.411
C -0.303 -1.592 2.444
H 1.998 0.957 -4.914
H -0.757 1.518 1.797
C -0.466 -0.585 1.574
C 0.862 1.149 -2.978
C -2.017 0.569 3.162
C 0.831 0.290 -1.918
C 1.731 0.565 -3.950
H 0.342 -2.425 2.198
C -2.567 0.544 4.233
H -0.804 -1.598 3.400
C -1.353 0.604 1.863
C 0.137 0.342 -0.657
H 0.854 -1.469 0.104
H 2.819 -1.376 -3.758

Vibrational wavenumbers, cm⁻¹: 45, 65, 77, 106, 160, 185, 197, 321, 332, 350, 416, 485, 491, 581, 604, 644, 656, 668, 722, 748, 784, 811, 858, 867, 879, 899, 921, 949, 965, 990, 990, 1004, 1032, 1105, 1188, 1225, 1246, 1276, 1292, 1303, 1327, 1388, 1428, 1442, 1477, 1529, 1600, 1668, 1688, 2180, 3030, 3064, 3155, 3171, 3185, 3252, 3258, 3270, 3293, 3464
Zero-point energy: 109.1 kcal/mol
Entropy at 298.15 K (vibrations below 60 cm^-1 counted as 60): 443.1 J/(mol K)
Rotational constants (GHz): 3.533, 0.353, 0.322

### NS(=O)(=O)c1cc([N+](=O)[O-])cc([N+](=O)[O-])c1, C6H5N3O6S

21
NS(=O)(=O)c1cc([N+](=O)[O-])cc([N+](=O)[O-])c1
H -0.373 -0.311 -2.207
H 1.600 -3.549 0.204
H 0.872 -3.565 -1.325
H 1.508 -0.255 1.667
N -0.126 1.544 2.769
O 1.884 -1.500 -2.280
O -2.291 1.004 -2.770
O -3.038 2.325 -1.219
C -0.197 1.020 1.394
C -1.192 1.498 0.558
C 0.649 -0.405 -0.308
C -0.325 0.046 -1.189
C 0.735 0.078 0.992
O 2.968 -1.480 -0.021
C -1.228 0.990 -0.729
H -1.902 2.236 0.893
S 1.825 -1.609 -0.861
N -2.269 1.480 -1.647
O 0.751 1.096 3.490
O -0.949 2.385 3.089
N 1.099 -3.028 -0.501

Vibrational wavenumbers, cm⁻¹: 16, 43, 43, 88, 116, 150, 168, 189, 215, 272, 290, 300, 354, 358, 418, 470, 470, 478, 521, 535, 572, 599, 612, 673, 743, 744, 774, 782, 875, 921, 936, 945, 958, 966, 1016, 1085, 1097, 1114, 1186, 1222, 1248, 1346, 1377, 1388, 1431, 1459, 1475, 1590, 1602, 1603, 1645, 1667, 3235, 3235, 3252, 3545, 3663
Zero-point energy: 83.0 kcal/mol
Entropy at 298.15 K (vibrations below 60 cm^-1 counted as 60): 502.7 J/(mol K)
Rotational constants (GHz): 0.549, 0.390, 0.239